**Calculated geometry and vibrations (isolated molecules, Å, at the energy minimum)**

Cc1ccc(C/C=C/CO)cc1, C11H14O

Vibrational wavenumbers, cm⁻¹: 8, 29, 31, 74, 119, 148, 199, 264, 290, 330, 340, 379, 412, 438, 481, 507, 562, 652, 721, 750, 818, 826, 852, 869, 906, 955, 961, 983, 997, 1010, 1040, 1041, 1065, 1095, 1116, 1133, 1179, 1202, 1226, 1231, 1245, 1295, 1322, 1328, 1343, 1349, 1379, 1418, 1425, 1444, 1485, 1497, 1502, 1514, 1555, 1624, 1665, 1718, 3022, 3036, 3038, 3086, 3096, 3105, 3128, 3132, 3148, 3163, 3163, 3179, 3182, 3834
Zero-point energy: 584.1 kJ/mol
Entropy at 298.15 K (vibrations below 60 cm^-1 counted as 60): 466.0 J/(mol K)
Rotational constants (GHz): 2.009, 0.377, 0.345

26
Cc1ccc(C/C=C/CO)cc1 C11H14O
C 0.5696 -1.4847 4.0490
C 0.5079 -0.7025 2.7675
C 1.6665 -0.2151 2.1674
C 1.6050 0.5449 1.0034
C 0.3827 0.8357 0.4042
C 0.3075 1.6263 -0.8791
C 0.1689 0.7284 -2.0729
C -0.8659 0.7340 -2.9139
C -0.9817 -0.1973 -4.0763
O -2.1177 -1.0485 -3.9667
C -0.7776 0.3397 0.9973
C -0.7156 -0.4152 2.1613
H 1.5079 -2.0301 4.1317
H -0.2485 -2.2000 4.1126
H 0.4957 -0.8207 4.9113
H 2.6283 -0.4271 2.6169
H 2.5190 0.9183 0.5584
H 1.2138 2.2274 -0.9790
H -0.5380 2.3150 -0.8449
H 0.9767 0.0203 -2.2369
H -1.6912 1.4213 -2.7570
H -0.0625 -0.7817 -4.1754
H -1.1300 0.3556 -5.0026
H -2.0534 -1.5035 -3.1243
H -1.7377 0.5463 0.5406
H -1.6296 -0.7867 2.6072

Cc1ccc(C/C=C\N)cc1, C10H13N

Vibrational wavenumbers, cm⁻¹: 20, 35, 45, 112, 156, 236, 282, 308, 343, 382, 414, 446, 488, 552, 639, 648, 682, 708, 717, 775, 814, 847, 856, 920, 953, 964, 986, 992, 1011, 1041, 1065, 1093, 1128, 1177, 1201, 1221, 1233, 1246, 1317, 1317, 1334, 1357, 1418, 1432, 1445, 1482, 1495, 1504, 1552, 1621, 1663, 1664, 1716, 3016, 3038, 3069, 3103, 3126, 3162, 3166, 3180, 3181, 3186, 3207, 3549, 3666
Zero-point energy: 542.5 kJ/mol
Entropy at 298.15 K (vibrations below 60 cm^-1 counted as 60): 435.2 J/(mol K)
Rotational constants (GHz): 2.365, 0.619, 0.613

24
Cc1ccc(C/C=C\N)cc1 C10H13N
C -2.8312 -2.3925 0.4084
C -1.6080 -1.5222 0.4750
C -1.5246 -0.4543 1.3617
C -0.3805 0.3405 1.4210
C 0.7110 0.0909 0.5948
C 1.9544 0.9534 0.6615
C 2.4910 1.3820 -0.6785
C 1.7724 2.0755 -1.5713
N 0.4707 2.5257 -1.3772
C 0.6253 -0.9785 -0.2998
C -0.5116 -1.7707 -0.3553
H -3.6488 -1.9644 0.9850
H -3.1685 -2.5158 -0.6201
H -2.6244 -3.3864 0.8065
H -2.3624 -0.2341 2.0110
H -0.3410 1.1696 2.1171
H 1.7258 1.8327 1.2714
H 2.7313 0.4059 1.1976
H 3.5141 1.1479 -0.9318
H 2.2198 2.3796 -2.5079
H -0.0421 2.6980 -2.2243
H -0.0717 1.9866 -0.7194
H 1.4541 -1.1763 -0.9669
H -0.5551 -2.5932 -1.0585

Cl/C=C/CC1CC1, C6H9Cl

Vibrational wavenumbers, cm⁻¹: 67, 75, 145, 251, 286, 297, 416, 501, 770, 787, 794, 833, 859, 910, 940, 963, 1007, 1050, 1076, 1092, 1138, 1156, 1203, 1225, 1241, 1286, 1314, 1337, 1420, 1473, 1484, 1519, 1681, 3021, 3072, 3142, 3147, 3164, 3170, 3208, 3229, 3242
Zero-point energy: 352.9 kJ/mol
Entropy at 298.15 K (vibrations below 60 cm^-1 counted as 60): 368.5 J/(mol K)
Rotational constants (GHz): 8.856, 0.721, 0.694

16
Cl/C=C/CC1CC1 C6H9Cl
Cl -0.6832 -3.9317 1.4084
C 0.2602 -2.5174 1.0946
C -0.2817 -1.3225 0.8902
C 0.5325 -0.1005 0.5960
C 0.1864 0.4918 -0.7478
C 0.3890 1.9592 -0.9822
C -1.0036 1.4009 -0.8567
H 1.3236 -2.7036 1.0827
H -1.3599 -1.2176 0.9097
H 1.5959 -0.3430 0.6425
H 0.3428 0.6542 1.3650
H 0.3676 -0.1599 -1.5920
H 0.7184 2.2792 -1.9584
H 0.7696 2.5452 -0.1584
H -1.6111 1.3492 -1.7465
H -1.5463 1.6162 0.0527

Cl/C=C\CC1CC1, C6H9Cl

Vibrational wavenumbers, cm⁻¹: 22, 75, 178, 192, 359, 366, 501, 561, 715, 765, 782, 824, 843, 904, 935, 951, 1004, 1049, 1060, 1077, 1138, 1152, 1203, 1225, 1233, 1286, 1316, 1374, 1418, 1473, 1488, 1519, 1679, 3032, 3100, 3141, 3147, 3159, 3163, 3228, 3228, 3242
Zero-point energy: 353.5 kJ/mol
Entropy at 298.15 K (vibrations below 60 cm^-1 counted as 60): 365.6 J/(mol K)
Rotational constants (GHz): 6.190, 0.901, 0.834

16
Cl/C=C\CC1CC1 C6H9Cl
Cl 3.4925 0.3300 -0.8598
C 2.1823 1.4610 -0.9035
C 0.9023 1.1093 -0.8238
C 0.3650 -0.2762 -0.6651
C -0.3021 -0.4654 0.6761
C -1.3941 -1.4836 0.8130
C -1.7224 -0.0145 0.8596
H 2.5133 2.4823 -0.9997
H 0.1846 1.9216 -0.8486
H -0.3748 -0.4640 -1.4479
H 1.1658 -1.0032 -0.7944
H 0.3528 -0.3430 1.5285
H -1.4602 -2.0461 1.7311
H -1.6730 -2.0295 -0.0765
H -2.0084 0.4102 1.8091
H -2.2235 0.4111 0.0019

ClC/C=C/C1CC1, C6H9Cl

Vibrational wavenumbers, cm⁻¹: 48, 80, 139, 200, 324, 348, 414, 574, 713, 777, 816, 830, 855, 921, 924, 988, 1031, 1052, 1081, 1098, 1130, 1142, 1193, 1204, 1231, 1280, 1329, 1344, 1414, 1473, 1492, 1516, 1718, 3091, 3132, 3148, 3152, 3156, 3160, 3177, 3237, 3250
Zero-point energy: 354.0 kJ/mol
Entropy at 298.15 K (vibrations below 60 cm^-1 counted as 60): 369.2 J/(mol K)
Rotational constants (GHz): 5.559, 0.858, 0.813

16
ClC/C=C/C1CC1 C6H9Cl
Cl 1.7707 3.0538 0.7573
C 0.0534 2.5166 0.8185
C -0.1280 1.2543 0.0571
C -0.4889 0.1080 0.6361
C -0.6500 -1.1903 -0.0532
C 0.5435 -2.1097 -0.1675
C -0.0270 -1.4505 -1.3914
H -0.5204 3.3372 0.3980
H -0.1980 2.3940 1.8674
H 0.0558 1.3004 -1.0091
H -0.6665 0.1020 1.7077
H -1.5900 -1.6906 0.1386
H 0.3837 -3.1682 -0.0320
H 1.4838 -1.7307 0.2032
H -0.5767 -2.0643 -2.0875
H 0.5546 -0.6621 -1.8430